Effects of one substituent, calculated (isolated molecules, 298.15 K, ±2 kJ/mol)

Bond dissociation enthalpy:

substituent: molecule; product; bond dissociation enthalpy (kJ/mol)
isopropyl: CC(C)C(Br)CCC(=O)O; [CH2]C(Br)C(C)C + [CH2]C(=O)O; 354.6
H: O=C(O)CCCBr; [CH2]C(=O)O + [CH2]CBr; 354.8
trimethylsilyl: C[Si](C)(C)C(Br)CCC(=O)O; [CH2]C(Br)[Si](C)(C)C + [CH2]C(=O)O; 351.3
methylsulfonyl: CS(=O)(=O)C(Br)CCC(=O)O; [CH2]C(Br)S(C)(=O)=O + [CH2]C(=O)O; 360.6
4-(trifluoromethyl)phenyl: O=C(O)CCC(Br)c1ccc(C(F)(F)F)cc1; [CH2]C(=O)O + [CH2]C(Br)c1ccc(C(F)(F)F)cc1; 357.4
formyl: O=CC(Br)CCC(=O)O; [CH2]C(Br)C=O + [CH2]C(=O)O; 356.8
methyl: CC(Br)CCC(=O)O; [CH2]C(C)Br + [CH2]C(=O)O; 356.2

substituent: molecule; product; bond dissociation enthalpy (kJ/mol)
hydroxymethyl: CC(=O)Oc1cnc(CO)cn1; CC(=O)Oc1cnc(CO)[c]n1 + [H]; 451.5
chloro: CC(=O)Oc1cnc(Cl)cn1; CC(=O)Oc1cnc(Cl)[c]n1 + [H]; 458.6
isopropyl: CC(=O)Oc1cnc(C(C)C)cn1; CC(=O)Oc1cnc(C(C)C)[c]n1 + [H]; 452.4
H: CC(=O)Oc1cnccn1; CC(=O)Oc1cnc[c]n1 + [H]; 453.8
methoxy: COc1cnc(OC(C)=O)cn1; COc1[c]nc(OC(C)=O)cn1 + [H]; 454.2
nitro: CC(=O)Oc1cnc([N+](=O)[O-])cn1; CC(=O)Oc1cnc([N+](=O)[O-])[c]n1 + [H]; 461.9
ethyl: CCc1cnc(OC(C)=O)cn1; CCc1[c]nc(OC(C)=O)cn1 + [H]; 452.1
benzyl: CC(=O)Oc1cnc(Cc2ccccc2)cn1; CC(=O)Oc1cnc(Cc2ccccc2)[c]n1 + [H]; 451.5
carboxy: CC(=O)Oc1cnc(C(=O)O)cn1; CC(=O)Oc1cnc(C(=O)O)[c]n1 + [H]; 464.0
dimethylamino: CC(=O)Oc1cnc(N(C)C)cn1; CC(=O)Oc1cnc(N(C)C)[c]n1 + [H]; 439.9
formyl: CC(=O)Oc1cnc(C=O)cn1; CC(=O)Oc1cnc(C=O)[c]n1 + [H]; 460.4
acetyl: CC(=O)Oc1cnc(C(C)=O)cn1; CC(=O)Oc1cnc(C(C)=O)[c]n1 + [H]; 460.3
cyclopropyl: CC(=O)Oc1cnc(C2CC2)cn1; CC(=O)Oc1cnc(C2CC2)[c]n1 + [H]; 451.6
mercapto: CC(=O)Oc1cnc(S)cn1; CC(=O)Oc1cnc(S)[c]n1 + [H]; 453.2
cyano: CC(=O)Oc1cnc(C#N)cn1; CC(=O)Oc1cnc(C#N)[c]n1 + [H]; 458.6
carbamoyl: CC(=O)Oc1cnc(C(N)=O)cn1; CC(=O)Oc1cnc(C(N)=O)[c]n1 + [H]; 463.4
phenyl: CC(=O)Oc1cnc(-c2ccccc2)cn1; CC(=O)Oc1cnc(-c2ccccc2)[c]n1 + [H]; 446.0
amino: CC(=O)Oc1cnc(N)cn1; CC(=O)Oc1cnc(N)[c]n1 + [H]; 446.1
trifluoromethyl: CC(=O)Oc1cnc(C(F)(F)F)cn1; CC(=O)Oc1cnc(C(F)(F)F)[c]n1 + [H]; 458.4
vinyl: C=Cc1cnc(OC(C)=O)cn1; C=Cc1[c]nc(OC(C)=O)cn1 + [H]; 450.9
aminomethyl: CC(=O)Oc1cnc(CN)cn1; CC(=O)Oc1cnc(CN)[c]n1 + [H]; 452.6
acetamido: CC(=O)Nc1cnc(OC(C)=O)cn1; CC(=O)Nc1[c]nc(OC(C)=O)cn1 + [H]; 460.0
methoxycarbonyl: COC(=O)c1cnc(OC(C)=O)cn1; COC(=O)c1[c]nc(OC(C)=O)cn1 + [H]; 460.3
bromo: CC(=O)Oc1cnc(Br)cn1; CC(=O)Oc1cnc(Br)[c]n1 + [H]; 458.7
fluoro: CC(=O)Oc1cnc(F)cn1; CC(=O)Oc1cnc(F)[c]n1 + [H]; 457.7
methylthio: CSc1cnc(OC(C)=O)cn1; CSc1[c]nc(OC(C)=O)cn1 + [H]; 451.7
ethynyl: C#Cc1cnc(OC(C)=O)cn1; C#Cc1[c]nc(OC(C)=O)cn1 + [H]; 456.4
acetoxy: CC(=O)Oc1cnc(OC(C)=O)cn1; CC(=O)Oc1[c]nc(OC(C)=O)cn1 + [H]; 456.2
methylsulfonyl: CC(=O)Oc1cnc(S(C)(=O)=O)cn1; CC(=O)Oc1cnc(S(C)(=O)=O)[c]n1 + [H]; 464.8
hydroxy: CC(=O)Oc1cnc(O)cn1; CC(=O)Oc1cnc(O)[c]n1 + [H]; 456.6
tert-butyl: CC(=O)Oc1cnc(C(C)(C)C)cn1; CC(=O)Oc1cnc(C(C)(C)C)[c]n1 + [H]; 448.3

Loss of hydrogen from the alcohol:

substituent: molecule; product; reaction enthalpy (kJ/mol)
nitro: CC(=O)NCC(CO)[N+](=O)[O-]; CC(=O)NCC(C=O)[N+](=O)[O-] + [H][H]; 108.1
methyl: CC(=O)NCC(C)CO; CC(=O)NCC(C)C=O + [H][H]; 82.1
2-thienyl: CC(=O)NCC(CO)c1cccs1; CC(=O)NCC(C=O)c1cccs1 + [H][H]; 90.1
isopropyl: CC(=O)NCC(CO)C(C)C; CC(=O)NCC(C=O)C(C)C + [H][H]; 77.1
H: CC(=O)NCCCO; CC(=O)NCCC=O + [H][H]; 66.2
amino: CC(=O)NCC(N)CO; CC(=O)NCC(N)C=O + [H][H]; 79.9
difluoromethyl: CC(=O)NCC(CO)C(F)F; CC(=O)NCC(C=O)C(F)F + [H][H]; 87.8